## Computed conformers (gas phase, atoms numbered as in the SMILES, hydrogens last, ±0.4 kJ/mol)

### C=C[C@H](COC)N/C=C\NC(C)=O

| conformer | shape | relative energy (kJ/mol) |
| --- | --- | --- |
| 1 | C1-C2-C3-C4 -121°; C2-C3-C4-O5 -57°; C3-C4-O5-C6 179°; C2-C3-N7-C8 -170°; C3-N7-C8-C9 -101°; hydrogen bond N10-H···O5 2.22 Å | 0.00 |
| 2 | C1-C2-C3-C4 111°; C2-C3-C4-O5 178°; C3-C4-O5-C6 178°; C2-C3-N7-C8 -72°; C3-N7-C8-C9 170° | 1.62 |
| 3 | C1-C2-C3-C4 112°; C2-C3-C4-O5 -176°; C3-C4-O5-C6 -72°; C2-C3-N7-C8 -76°; C3-N7-C8-C9 -173°; hydrogen bond N7-H···O5 2.25 Å | 4.87 |
| 4 | C1-C2-C3-C4 -112°; C2-C3-C4-O5 -177°; C3-C4-O5-C6 177°; C2-C3-N7-C8 -67°; C3-N7-C8-C9 -168° | 5.88 |
| 5 | C1-C2-C3-C4 109°; C2-C3-C4-O5 177°; C3-C4-O5-C6 180°; C2-C3-N7-C8 -103°; C3-N7-C8-C9 46° | 7.02 |

### C=C/C=C(\CC)C(=O)COC

| conformer | shape | relative energy (kJ/mol) |
| --- | --- | --- |
| 1 | C1-C2-C3-C4 -180°; C3-C4-C5-C6 -91°; C3-C4-C7-O8 171°; C4-C7-C9-O10 -51°; C7-C9-O10-C11 -64° | 0.00 |
| 2 | C1-C2-C3-C4 -179°; C3-C4-C5-C6 93°; C3-C4-C7-O8 175°; C4-C7-C9-O10 -54°; C7-C9-O10-C11 -64° | 0.14 |
| 3 | C1-C2-C3-C4 179°; C3-C4-C5-C6 94°; C3-C4-C7-O8 -177°; C4-C7-C9-O10 -179°; C7-C9-O10-C11 -75° | 2.77 |
| 4 | C1-C2-C3-C4 179°; C3-C4-C5-C6 -89°; C3-C4-C7-O8 169°; C4-C7-C9-O10 -54°; C7-C9-O10-C11 -174° | 3.85 |
| 5 | C1-C2-C3-C4 180°; C3-C4-C5-C6 -99°; C3-C4-C7-O8 -173°; C4-C7-C9-O10 57°; C7-C9-O10-C11 174° | 4.40 |

### CC#C[C@H]1COC(=O)[C@@H]1Br

| conformer | shape | relative energy (kJ/mol) |
| --- | --- | --- |
| 1 | differs in other angles | 0.00 |
| 2 | differs in other angles | 2.97 |

### CNc1cc(/N=C/c2ccc(C)cc2C)cnn1

| conformer | shape | relative energy (kJ/mol) |
| --- | --- | --- |
| 1 | C1-N2-C3-C4 -168°; C4-C5-N6-C7 -138°; N6-C7-C8-C9 3° | 0.00 |
| 2 | C1-N2-C3-C4 -19°; C4-C5-N6-C7 -52°; N6-C7-C8-C9 173° | 0.59 |
| 3 | C1-N2-C3-C4 -170°; C4-C5-N6-C7 -50°; N6-C7-C8-C9 177° | 0.85 |
| 4 | C1-N2-C3-C4 -169°; C4-C5-N6-C7 136°; N6-C7-C8-C9 177° | 1.02 |
| 5 | C1-N2-C3-C4 -170°; C4-C5-N6-C7 50°; N6-C7-C8-C9 -177° | 1.15 |

### C=CC(=O)CC1CC1

| conformer | shape | relative energy (kJ/mol) |
| --- | --- | --- |
| 1 | C1-C2-C3-O4 180°; C2-C3-C5-C6 -177°; C3-C5-C6-C7 88° | 0.00 |
| 2 | C1-C2-C3-O4 176°; C2-C3-C5-C6 -77°; C3-C5-C6-C7 -148° | 0.49 |
| 3 | C1-C2-C3-O4 0°; C2-C3-C5-C6 175°; C3-C5-C6-C7 -89° | 1.00 |
| 4 | C1-C2-C3-O4 0°; C2-C3-C5-C6 69°; C3-C5-C6-C7 145° | 2.41 |
| 5 | C1-C2-C3-O4 178°; C2-C3-C5-C6 -99°; C3-C5-C6-C7 87° | 2.43 |

### C[C@H]1S[C@H]2N[C@H]2CC[C@H]1Br

| conformer | shape | relative energy (kJ/mol) |
| --- | --- | --- |
| 1 | differs in other angles | 0.00 |
| 2 | differs in other angles | 3.21 |
| 3 | differs in other angles | 6.10 |
| 4 | differs in other angles | 7.45 |
| 5 | differs in other angles | 8.00 |